Vibrations, calculated (gas phase, harmonic):

**O=C(CCCl)OC[C@H]1CO1, C6H9ClO3**

Frequencies (harmonic, cm-1): 19, 37, 79, 91, 112, 206, 270, 302, 341, 382, 423, 514, 628, 684, 704, 825, 849, 884, 925, 949, 987, 1017, 1025, 1078, 1111, 1160, 1167, 1173, 1194, 1235, 1256, 1283, 1293, 1334, 1383, 1415, 1464, 1470, 1485, 1499, 1538, 1799, 3055, 3090, 3106, 3125, 3138, 3138, 3156, 3174, 3227
Zero-point energy: 94.1 kcal/mol
Entropy at 298.15 K (vibrations below 60 cm^-1 counted as 60): 430.6 J/(mol K)
Rotational constants (GHz): 1.902, 0.638, 0.547

**FC(F)(F)CO[SiH2][SiH3], C2H7F3OSi2**

Frequencies (harmonic, cm-1): 20, 48, 65, 100, 115, 216, 235, 362, 376, 408, 438, 529, 538, 553, 626, 665, 745, 787, 849, 850, 919, 952, 956, 976, 994, 1177, 1205, 1218, 1323, 1341, 1448, 1502, 2214, 2238, 2245, 2252, 2257, 3043, 3119
Zero-point energy: 57.0 kcal/mol
Entropy at 298.15 K (vibrations below 60 cm^-1 counted as 60): 430.0 J/(mol K)
Rotational constants (GHz): 3.857, 0.562, 0.551

**C[C@H](CC#N)c1nc(S(=O)(=O)c2cnnc(CO)c2)nc2c1CC2, C15H15N5O3S**

Frequencies (harmonic, cm-1): 10, 32, 37, 62, 74, 80, 100, 111, 120, 145, 156, 181, 192, 196, 218, 221, 232, 236, 265, 296, 301, 316, 328, 375, 387, 413, 431, 442, 487, 511, 531, 546, 581, 602, 605, 624, 638, 679, 719, 728, 752, 765, 784, 803, 843, 891, 898, 911, 920, 930, 950, 955, 1008, 1018, 1026, 1043, 1046, 1088, 1089, 1096, 1118, 1119, 1136, 1146, 1180, 1191, 1193, 1206, 1225, 1237, 1249, 1259, 1271, 1295, 1324, 1354, 1360, 1375, 1395, 1404, 1414, 1418, 1426, 1436, 1454, 1460, 1473, 1481, 1496, 1498, 1511, 1585, 1617, 1621, 1639, 2312, 3040, 3048, 3053, 3063, 3079, 3088, 3097, 3109, 3128, 3133, 3137, 3150, 3208, 3224, 3750
Zero-point energy: 184.7 kcal/mol
Entropy at 298.15 K (vibrations below 60 cm^-1 counted as 60): 644.8 J/(mol K)
Rotational constants (GHz): 0.326, 0.196, 0.153